Computed positions (Å) and forces (eV/Å, ±0.009), distorted molecules. Atoms in the order of the SMILES, hydrogens last

CC(=O)[C@@H](C#N)CCF:

Energy above the relaxed shape: 1.983 eV

Positions:
C1 -0.745 -2.070 -1.315
C2 0.340 -1.093 -0.965
O3 1.389 -1.143 -1.311
C4 -0.247 -0.075 -0.093
C5 -0.989 -0.432 0.984
N6 -1.665 -0.857 1.862
C7 1.061 0.950 0.388
C8 0.475 2.185 1.125
F9 -0.267 2.955 0.288
H10 -0.334 -2.828 -2.117
H11 -1.634 -1.606 -1.787
H12 -1.049 -2.674 -0.463
H13 -0.893 0.744 -0.682
H14 1.546 1.213 -0.458
H15 1.636 0.423 1.153
H16 1.288 2.744 1.420
H17 -0.081 1.890 2.028

Forces:
C1 0.344 -2.649 -2.949
C2 -11.059 -1.368 2.358
O3 10.534 -0.166 -3.310
C4 3.186 7.436 -1.659
C5 -3.696 -2.776 4.833
N6 1.722 1.237 -1.975
C7 -4.672 -1.246 3.325
C8 -0.092 -2.413 -0.451
F9 -0.802 0.290 -0.449
H10 -0.701 1.397 1.517
H11 0.493 -0.031 0.573
H12 -0.089 0.241 0.125
H13 1.248 -2.011 0.711
H14 1.732 0.630 -2.442
H15 0.254 -0.142 -0.528
H16 1.781 1.460 0.814
H17 -0.183 0.111 -0.491

C=C(C)CC(=O)F:

Energy above the relaxed shape: 0.680 eV

Positions:
C1 -0.905 -1.571 -0.313
C2 -0.053 -0.598 0.008
C3 1.420 -0.686 -0.248
C4 -0.543 0.651 0.684
C5 -0.394 1.887 -0.154
O6 0.017 2.008 -1.255
F7 -0.908 3.186 0.675
H8 -1.964 -1.483 -0.111
H9 -0.561 -2.479 -0.786
H10 1.977 -0.597 0.687
H11 1.747 0.122 -0.903
H12 1.679 -1.635 -0.712
H13 -0.001 0.838 1.615
H14 -1.597 0.574 0.951

Forces:
C1 -0.030 0.073 0.032
C2 0.076 0.042 -0.160
C3 0.007 -0.013 0.022
C4 -0.281 0.504 0.436
C5 -0.211 1.847 -0.193
O6 -0.764 0.512 1.774
F7 1.195 -3.061 -1.893
H8 -0.001 0.001 -0.010
H9 0.012 -0.020 0.013
H10 0.000 0.004 -0.016
H11 0.019 -0.011 -0.003
H12 -0.004 0.022 0.001
H13 -0.035 0.046 -0.013
H14 0.021 0.055 0.014